Acidities, computed (isolated molecules, 298.15 K, ±0.5 kcal/mol):

**CC(CCN)CN(C)C**

ion formed: atom | deprotonation enthalpy (kcal/mol)
CC(CC[NH-])CN(C)C: N | 393.0

**CC(CCN)C[N+](=O)[O-]**

CC([CH-][N+](=O)[O-])CCN: C | 350.4
CC(CC[NH-])C[N+](=O)[O-]: N | 383.4